Reaction thermochemistry, calculated (gas phase, 298.15 K, ±3 kJ/mol)

reaction: ΔH (kJ/mol)
O=C(O)C=Cc1ccccc1 + C (methane) ⇌ C=CC(=O)O (acrylic acid) + Cc1ccccc1 (toluene): 34
O=C(O)C=Cc1ccccc1 ⇌ C=Cc1ccccc1 (styrene) + O=C=O (carbon dioxide): -14